Calculated heats of reaction (isolated molecules, 298.15 K, ±0.04 eV):

| reaction | type | ΔH (eV) | Gibbs energy of reaction (eV) |
| --- | --- | --- | --- |
| CC(C)(C)CC=C=Cc1ccc(N)cc1 + C=CC=C (1,3-butadiene) ⇌ CC(C)(C)CC1CC=CCC1=Cc1ccc(N)cc1 | Diels-Alder reaction with 1,3-butadiene | -2.066 | -1.375 |
| CC(=O)CCC=Cc1ccco1 + Cl (hydrogen chloride) ⇌ CC(=O)CCCC(Cl)c1ccco1 | addition of hydrogen chloride to the C=C bond | -0.451 | 0.006 |